## Calculated conformers of O/N=C/[C@@H](CCc1ccccc1)[C@H]1C[C@H]2OC[C@@H]12 (gas phase, atoms numbered as in the SMILES, hydrogens last, from a machine-learned potential, ±0.1 kcal/mol)

{"conformer": "1", "shape": "H19-O1-N2-C3 -179°; N2-C3-C4-C5 117°; C3-C4-C5-C6 -72°; C4-C5-C6-C7 -68°; C5-C6-C7-C8 -81°", "delta_e_kcal_per_mol": 0.00}
{"conformer": "2", "shape": "H19-O1-N2-C3 -180°; N2-C3-C4-C5 121°; C3-C4-C5-C6 -66°; C4-C5-C6-C7 -180°; C5-C6-C7-C8 87°", "delta_e_kcal_per_mol": 1.53}
{"conformer": "3", "shape": "H19-O1-N2-C3 178°; N2-C3-C4-C5 -120°; C3-C4-C5-C6 63°; C4-C5-C6-C7 79°; C5-C6-C7-C8 -117°", "delta_e_kcal_per_mol": 2.26}
{"conformer": "4", "shape": "H19-O1-N2-C3 179°; N2-C3-C4-C5 -122°; C3-C4-C5-C6 68°; C4-C5-C6-C7 -177°; C5-C6-C7-C8 -88°", "delta_e_kcal_per_mol": 2.31}
{"conformer": "5", "shape": "H19-O1-N2-C3 -179°; N2-C3-C4-C5 117°; C3-C4-C5-C6 178°; C4-C5-C6-C7 58°; C5-C6-C7-C8 -149°", "delta_e_kcal_per_mol": 2.54}